## Bonds broken and formed, calculated (gas phase, 298.15 K, bond dissociation enthalpies in kcal/mol, ±0.5 kcal/mol)

CC(=O)OC(F)(F)F + O → O=C(CO)OC(F)(F)F + [H][H]: ΔH 23.7 kcal/mol
  broken: C-H in CC(=O)OC(F)(F)F 98.6, O-H in O 118.6
  formed: C-O in O=C(CO)OC(F)(F)F 89.4, H-H in [H][H] 104.1